Conformers of C[Si](C)(C)CO/C=C\c1ccc(F)cc1 (computed, isolated molecules, atoms numbered as in the SMILES, hydrogens last, from a machine-learned potential, ±0.4 kJ/mol)

conformer	shape	energy above the lowest (kJ/mol)
1	C1-Si2-C5-O6 -60°; Si2-C5-O6-C7 -178°; C5-O6-C7-C8 -176°; C7-C8-C9-C10 -180°	0.00
2	C1-Si2-C5-O6 56°; Si2-C5-O6-C7 94°; C5-O6-C7-C8 -158°; C7-C8-C9-C10 -7°	3.33